Tautomers (calculated, gas phase, 298.15 K, from a machine-learned potential, ±0.7 kcal/mol)

tautomer A,tautomer B,ΔH (A to B) (kcal/mol),ΔG (A to B) (kcal/mol),B at equilibrium (%)
COC1C(=O)OCC1c1ccc(N)cc1,COC1=C(O)OCC1c1ccc(N)cc1,25.8,25.4,<1